Calculated reaction energies (gas phase, 298.15 K, ±3 kJ/mol):

reaction: heat of reaction (kJ/mol); ΔG (kJ/mol); log10 K
CC#CCSC(=O)CN(C)C + methane, C → CC#CC + CSC(=O)CN(C)C: 2.9; -3.2; 0.6
CC#CCSC(=O)CN(C)C + chlorine, ClCl → CC#CCSC(=O)C(Cl)N(C)C + hydrogen chloride, Cl: -125.8; -123.0; 21.5
CC#CCSC(=O)CN(C)C + chlorine, ClCl → CN(C)CC(=O)SCC#CCCl + hydrogen chloride, Cl: -91.3; -87.7; 15.4
CC#CCSC(=O)CN(C)C + hydrogen, [H][H] → CC=CCSC(=O)CN(C)C: -169.6; -128.0; 22.4
CC#CCSC(=O)CN(C)C + hydrogen peroxide, OO → CC#CCS(=O)C(=O)CN(C)C + water, O: -171.5; -166.1; 29.1
CC(=O)NC1CC(C(=O)O)CO1 + methanol, CO → COC(=O)C1COC(NC(C)=O)C1 + water, O: -22.7; -17.3; 3.0
CC(=O)NC1CC(C(=O)O)CO1 + water, O → acetic acid, CC(=O)O + NC1CC(C(=O)O)CO1: 16.7; 10.2; -1.8
CC(=O)NC1CC(C(=O)O)CO1 + methane, C → CC(=O)NC1CC(C)CO1 + formic acid, O=CO: 41.4; 31.2; -5.5
CC(=O)NC1CC(C(=O)O)CO1 → CC(=O)NC1CCCO1 + carbon dioxide, O=C=O: -20.0; -66.9; 11.7
CC(=O)NC1CC(C(=O)O)CO1 + methylamine, CN → CNC(=O)C1COC(NC(C)=O)C1 + water, O: -30.4; -24.6; 4.3
CC(=O)NC1CC(C(=O)O)CO1 + chlorine, ClCl → CC(=O)NC1CC(Cl)(C(=O)O)CO1 + hydrogen chloride, Cl: -105.2; -96.2; 16.8
CC(=O)NC1CC(C(=O)O)CO1 + chlorine, ClCl → CC(=O)NC1CC(C(=O)O)C(Cl)O1 + hydrogen chloride, Cl: -134.8; -131.5; 23.0
CSC(O)C(=O)OCN(C)C + hydrogen peroxide, OO → CN(C)COC(=O)C(O)S(C)=O + water, O: -213.3; -207.1; 36.3
CSC(O)C(=O)OCN(C)C + chlorine, ClCl → CSC(O)C(=O)OC(Cl)N(C)C + hydrogen chloride, Cl: -122.4; -122.0; 21.4
CSC(O)C(=O)OCN(C)C + water, O → CN(C)CO + CSC(O)C(=O)O: 27.0; 18.1; -3.2
CSC(O)C(=O)OCN(C)C + chlorine, ClCl → CN(C)COC(=O)C(O)SCCl + hydrogen chloride, Cl: -109.0; -105.6; 18.5
CSC(O)C(=O)OCN(C)C + methane, C → CC(=O)OCN(C)C + CSCO: 20.8; 4.2; -0.7
CSC(O)C(=O)OCN(C)C + methane, C → CN(C)COC=O + CSC(C)O: 33.7; 20.4; -3.6
CSC(O)C(=O)OCN(C)C → CSC(=O)C(=O)OCN(C)C + hydrogen, [H][H]: 60.4; 22.0; -3.9